Computed bonds broken and formed (isolated molecules, 298.15 K, bond dissociation enthalpies in kJ/mol, ±2 kJ/mol)

Nc1cc(-c2ccccc2)no1 + Br → Brc1cc(-c2ccccc2)no1 + N; broken C-N in Nc1cc(-c2ccccc2)no1 471.0, Br-H in Br 364.7; formed C-Br in Brc1cc(-c2ccccc2)no1 353.6, N-H in N 448.6; ΔH 835.7 - 802.2 = 33.5 kJ/mol